**Reaction enthalpies from bond strengths (calculated, gas phase, 298.15 K, bond dissociation enthalpies in kJ/mol, ±3 kJ/mol)**

CC(=O)CC(O)(C#N)OC(F)(F)F + CCl (chloromethane) -> C (methane) + CC(=O)C(Cl)C(O)(C#N)OC(F)(F)F; broken H-C in CC(=O)CC(O)(C#N)OC(F)(F)F 410.3, C-Cl in CCl (chloromethane) 349.7; formed H-C in C (methane) 438.0, C-Cl in CC(=O)C(Cl)C(O)(C#N)OC(F)(F)F 316.0; ΔH 760.0 - 754.0 = 6.0 kJ/mol